Enthalpies of isomers of C12H16O2 (calculated, gas phase, 298.15 K, machine-learned potential, ±0.2 kcal/mol)

isomer,relative enthalpy (kcal/mol)
C=C(C)[C@H](O)[C@@H](O)Cc1ccccc1,0.0
C=C(C)[C@H](O)[C@H](O)Cc1ccccc1,0.0